Geometry and vibrations (computed, gas phase, Å, at the energy minimum):

C#C/C=N/OC(=O)CCC(C)=O, C8H9NO3

Vibrational wavenumbers, cm⁻¹: 25, 41, 67, 87, 100, 108, 142, 208, 213, 257, 304, 326, 419, 456, 462, 477, 526, 593, 636, 658, 666, 675, 774, 798, 890, 949, 954, 999, 1008, 1042, 1061, 1093, 1178, 1202, 1226, 1263, 1353, 1379, 1395, 1412, 1447, 1460, 1474, 1486, 1631, 1779, 1832, 2174, 3042, 3047, 3086, 3105, 3114, 3136, 3152, 3165, 3460
Zero-point energy: 98.7 kcal/mol
Entropy at 298.15 K (vibrations below 60 cm^-1 counted as 60): 479.3 J/(mol K)
Rotational constants (GHz): 2.484, 0.370, 0.350

21
C#C/C=N/OC(=O)CCC(C)=O
C 0.0384 0.5153 0.4845
H 2.8081 2.3544 -1.8784
H -0.7393 -3.9544 0.6483
H -0.1230 0.4692 1.5606
O 0.3385 -1.9281 0.2828
C -1.3302 -3.1222 1.0159
H 0.2141 2.6579 0.4686
O 1.9442 -0.6224 -0.4339
N -0.9165 -1.9147 0.9073
H 1.6600 3.0572 -3.0408
C 0.7796 1.9491 -1.4401
C -2.5892 -3.3664 1.6313
H 1.8917 3.7839 -1.4244
C 0.7442 1.7895 0.0686
H -4.5790 -3.8596 2.6005
C 0.8595 -0.6745 0.0680
C -3.6459 -3.6373 2.1449
H -0.9417 0.4426 0.0189
C 1.8448 2.8541 -1.9911
O -0.0188 1.3791 -2.1499
H 1.7606 1.8273 0.4587

C#C/C=N\OC(=O)CCC(C)=O, C8H9NO3

Vibrational wavenumbers, cm⁻¹: 12, 29, 46, 81, 86, 127, 138, 184, 249, 262, 296, 334, 367, 457, 474, 542, 586, 620, 644, 662, 673, 722, 775, 864, 896, 923, 950, 954, 1004, 1024, 1046, 1092, 1152, 1200, 1225, 1261, 1335, 1380, 1397, 1415, 1454, 1460, 1475, 1486, 1640, 1779, 1846, 2165, 3042, 3047, 3071, 3102, 3115, 3128, 3165, 3200, 3459
Zero-point energy: 98.8 kcal/mol
Entropy at 298.15 K (vibrations below 60 cm^-1 counted as 60): 479.3 J/(mol K)
Rotational constants (GHz): 2.231, 0.411, 0.390

21
C#C/C=N\OC(=O)CCC(C)=O
C 3.1453 0.2600 2.1994
C -1.3124 -0.6083 -1.4619
H -0.9324 -0.9526 0.6372
H 1.8409 -1.7695 4.9941
H -2.1230 -1.3329 -1.5737
C -2.4947 1.4438 -2.4500
N 2.6328 0.4227 1.0353
O -2.0231 1.2292 -0.1249
C 0.7883 -0.0933 -0.2479
H -0.7676 -0.5926 -2.4054
C -1.9531 0.7474 -1.2334
O 1.1204 0.6971 -1.0776
H -1.6520 1.7858 -3.0524
H -0.0421 -2.0263 -0.4316
C -0.4077 -1.0055 -0.3146
O 1.4545 -0.3272 0.9287
H -3.0749 0.7546 -3.0634
C 2.2140 -1.1914 4.1851
C 2.6194 -0.5356 3.2575
H -3.1011 2.2946 -2.1567
H 4.0684 0.8001 2.3563

C#C/C=N/OC(=O)CCF, C6H6FNO2

Vibrational wavenumbers, cm⁻¹: 34, 57, 74, 74, 112, 156, 213, 262, 304, 393, 442, 461, 577, 592, 660, 673, 740, 806, 937, 951, 957, 1056, 1081, 1098, 1106, 1162, 1235, 1317, 1346, 1351, 1442, 1478, 1529, 1631, 1844, 2175, 3070, 3086, 3113, 3145, 3146, 3462
Zero-point energy: 70.5 kcal/mol
Entropy at 298.15 K (vibrations below 60 cm^-1 counted as 60): 435.8 J/(mol K)
Rotational constants (GHz): 7.406, 0.417, 0.396

16
C#C/C=N/OC(=O)CCF
H 5.6803 -1.8828 0.8907
O 0.1520 -0.5133 -0.0322
H -2.0320 -0.0735 -1.3325
C 4.6422 -1.7649 0.7013
H 1.5038 -2.3965 0.0012
N 1.5187 -0.3454 0.2627
H -2.4067 2.3927 -1.0629
O -0.0585 1.7425 0.2053
C -1.9765 0.3988 -0.3517
C -0.5361 0.6739 -0.0239
C -2.7812 1.6775 -0.3345
C 3.4660 -1.6050 0.4913
H -2.7750 2.1384 0.6504
F -4.0936 1.3730 -0.6615
C 2.0722 -1.5002 0.2279
H -2.3756 -0.3151 0.3685

C#C/C=N\OC(=O)CCF, C6H6FNO2

Vibrational wavenumbers, cm⁻¹: 26, 49, 73, 87, 142, 146, 256, 262, 323, 368, 440, 561, 593, 661, 668, 677, 777, 805, 898, 921, 969, 1029, 1059, 1098, 1105, 1159, 1235, 1316, 1328, 1357, 1442, 1477, 1529, 1641, 1844, 2166, 3069, 3085, 3112, 3145, 3200, 3458
Zero-point energy: 70.8 kcal/mol
Entropy at 298.15 K (vibrations below 60 cm^-1 counted as 60): 432.1 J/(mol K)
Rotational constants (GHz): 2.870, 0.570, 0.478

16
C#C/C=N\OC(=O)CCF
O 1.9535 -0.6156 0.6853
C -1.8533 -1.6739 -1.9735
O -0.0487 -0.6246 -0.4053
H 2.3760 2.0494 1.3470
C 1.4392 1.8524 1.8629
C -2.9179 -1.1741 -2.2407
C 0.4201 1.2238 0.9414
H -3.8521 -0.7237 -2.4699
F 0.9319 3.0615 2.3147
H -0.5244 1.0708 1.4634
C -0.6109 -2.3113 -1.6927
H 0.2121 1.8785 0.0953
H 1.6365 1.2230 2.7273
H -0.3970 -3.2704 -2.1433
C 0.9103 -0.0990 0.4249
N 0.3248 -1.8669 -0.9368

C#C/C=N/OC(=O)CCOC, C7H9NO3

Vibrational wavenumbers, cm⁻¹: 24, 53, 63, 73, 94, 122, 135, 211, 227, 234, 286, 328, 414, 461, 487, 575, 599, 656, 671, 734, 813, 930, 949, 960, 1007, 1076, 1096, 1102, 1141, 1180, 1186, 1230, 1242, 1314, 1345, 1352, 1441, 1474, 1486, 1500, 1515, 1532, 1629, 1847, 2175, 2997, 3006, 3041, 3056, 3069, 3115, 3144, 3145, 3463
Zero-point energy: 95.8 kcal/mol
Entropy at 298.15 K (vibrations below 60 cm^-1 counted as 60): 470.8 J/(mol K)
Rotational constants (GHz): 7.029, 0.316, 0.304

20
C#C/C=N/OC(=O)CCOC
C -3.2238 1.4921 -3.5380
H 3.5518 -1.7907 2.4216
C -0.2532 -0.2104 -0.4106
C -3.9751 1.4921 -4.4810
O -0.2992 -1.3178 -0.8501
H -2.2279 2.5255 -1.9080
O -0.9518 0.8633 -0.9139
C 2.8218 -1.3527 3.1086
H -4.6331 1.4690 -5.3137
C 1.3389 -0.8826 1.3783
N -1.7381 0.5201 -2.0276
C -2.3535 1.5746 -2.4157
C 0.5575 0.2557 0.7642
O 2.0576 -0.3562 2.4694
H 1.2313 1.0473 0.4361
H 0.6612 -1.6767 1.7084
H -0.1117 0.7004 1.5007
H 3.3447 -0.8804 3.9346
H 2.1825 -2.1519 3.4952
H 2.0200 -1.3208 0.6415

C#C/C=N\OC(=O)CCOC, C7H9NO3

Vibrational wavenumbers, cm⁻¹: 19, 40, 64, 77, 113, 123, 140, 225, 234, 262, 300, 336, 366, 506, 560, 592, 658, 666, 672, 771, 813, 896, 923, 963, 1006, 1030, 1096, 1100, 1138, 1180, 1186, 1230, 1242, 1313, 1329, 1357, 1442, 1473, 1486, 1500, 1515, 1532, 1639, 1848, 2165, 2997, 3005, 3041, 3055, 3070, 3116, 3143, 3201, 3460
Zero-point energy: 96.1 kcal/mol
Entropy at 298.15 K (vibrations below 60 cm^-1 counted as 60): 467.4 J/(mol K)
Rotational constants (GHz): 2.740, 0.411, 0.360

20
C#C/C=N\OC(=O)CCOC
C -1.0570 -4.0588 -0.6623
O -0.0345 -1.8084 0.1866
H 0.1471 4.3375 0.9528
H 0.2795 1.9878 1.3942
H -2.5912 -4.2484 -2.3219
C -0.0978 -3.9937 0.3885
O -0.0885 2.8355 -0.4547
H 0.1695 0.3503 -1.1891
H 0.2274 -4.9095 0.8614
H -1.1384 0.4928 -0.0376
C 0.5045 1.8299 0.3344
N 0.4492 -2.9348 0.8626
C -1.8724 -4.1670 -1.5444
C -0.0527 0.5056 -0.1333
C 0.3811 4.1135 -0.0921
O 1.3143 -0.5662 1.5394
H 1.4634 4.1897 -0.2317
C 0.5176 -0.6375 0.6552
H 1.5938 1.8462 0.2253
H -0.1149 4.8356 -0.7335